Bond strengths, calculated (isolated molecules, 298.15 K, some bonds left out, machine-learned potential, ±2 kJ/mol):

C#CCCC(C)SC:

bond: radicals formed | bond dissociation enthalpy (kJ/mol)
C-C: [C]#C + [CH2]CC(C)SC | 525.8
C-C: C#C[CH2] + [CH2]C(C)SC | 325.9
C-C: C#CC[CH2] + C[CH]SC | 348.7
C-C: C#CCC[CH]SC + [CH3] | 346.0
C-S: C#CCC[CH]C + C[S] | 302.2
C-S: C#CCCC(C)[S] + [CH3] | 307.2
C-H: [C]#CCCC(C)SC + [H] | 556.8
C-H: C#C[CH]CC(C)SC + [H] | 373.7
C-H: C#CC[CH]C(C)SC + [H] | 414.5
C-H: C#CCC[C](C)SC + [H] | 386.2
C-H: C#CCCC([CH2])SC + [H] | 421.5
C-H: C#CCCC(C)S[CH2] + [H] | 390.8

CCCC=Cc1cccc(C2CC2)c1:

C-C: [CH3] + [CH2]CC=Cc1cccc(C2CC2)c1 | 375.3
C-C: [CH2]C + [CH2]C=Cc1cccc(C2CC2)c1 | 295.2
C-C: [CH2]CC + [CH]=Cc1cccc(C2CC2)c1 | 421.6
C-C: [CH]=CCCC + [c]1cccc(C2CC2)c1 | 487.2
C-C: CCCC=Cc1c[c]ccc1 + [CH]1CC1 | 470.2
C-H: [CH2]CCC=Cc1cccc(C2CC2)c1 + [H] | 423.6
C-H: C[CH]CC=Cc1cccc(C2CC2)c1 + [H] | 413.7
C-H: CC[CH]C=Cc1cccc(C2CC2)c1 + [H] | 339.7
C-H: CCC[C]=Cc1cccc(C2CC2)c1 + [H] | 450.2
C-H: CCCC=[C]c1cccc(C2CC2)c1 + [H] | 437.8
C-H: CCCC=Cc1[c]ccc(C2CC2)c1 + [H] | 473.9
C-H: CCCC=Cc1c[c]cc(C2CC2)c1 + [H] | 470.6
C-H: CCCC=Cc1cc[c]c(C2CC2)c1 + [H] | 473.0
C-H: CCCC=Cc1cccc([C]2CC2)c1 + [H] | 408.2
C-H: CCCC=Cc1cccc(C2[CH]C2)c1 + [H] | 455.7
C-H: CCCC=Cc1[c]c(C2CC2)ccc1 + [H] | 466.0

CN(C)c1cc(N)cc(C#N)c1:

C-N: [CH3] + C[N]c1cc(N)cc(C#N)c1 | 299.5
C-N: C[N]C + N#Cc1c[c]cc(N)c1 | 401.2
C-N: CN(C)c1c[c]cc(C#N)c1 + [NH2] | 438.5
C-C: CN(C)c1c[c]cc(N)c1 + [C]#N | 563.4
C-H: [CH2]N(C)c1cc(N)cc(C#N)c1 + [H] | 379.8
C-H: CN(C)c1[c]c(N)cc(C#N)c1 + [H] | 469.9
N-H: CN(C)c1cc([NH])cc(C#N)c1 + [H] | 387.5
C-H: CN(C)c1cc(N)[c]c(C#N)c1 + [H] | 486.1
C-H: CN(C)c1[c]c(C#N)cc(N)c1 + [H] | 477.3

C#CCCC(CN)CCO:

C-C: [C]#C + [CH2]CC(CN)CCO | 520.6
C-C: C#C[CH2] + [CH2]C(CN)CCO | 324.0
C-C: C#CC[CH2] + NC[CH]CCO | 363.1
C-C: C#CCC[CH]CCO + [CH2]N | 336.9
C-N: C#CCCC([CH2])CCO + [NH2] | 366.7
C-C: C#CCC[CH]CN + [CH2]CO | 376.6
C-C: C#CCCC([CH2])CN + [CH2]O | 369.0
C-O: C#CCCC(C[CH2])CN + [OH] | 404.1
C-H: [C]#CCCC(CN)CCO + [H] | 554.1
C-H: C#C[CH]CC(CN)CCO + [H] | 368.5
C-H: C#CC[CH]C(CN)CCO + [H] | 416.0
C-H: C#CCC[C](CN)CCO + [H] | 400.3
C-H: C#CCCC([CH]N)CCO + [H] | 389.0
N-H: C#CCCC(C[NH])CCO + [H] | 420.3
C-H: C#CCCC([CH]CO)CN + [H] | 406.6
C-H: C#CCCC(CN)C[CH]O + [H] | 387.8
O-H: C#CCCC(CN)CC[O] + [H] | 448.6

COC(N)OB(OCOc1ccnnn1)c1cccc(Br)n1:

C-O: [CH3] + NC([O])OB(OCOc1ccnnn1)c1cccc(Br)n1 | 372.4
C-O: C[O] + N[CH]OB(OCOc1ccnnn1)c1cccc(Br)n1 | 386.0
C-N: CO[CH]OB(OCOc1ccnnn1)c1cccc(Br)n1 + [NH2] | 396.4
C-O: CO[CH]N + [O]B(OCOc1ccnnn1)c1cccc(Br)n1 | 414.4
B-O: COC(N)[O] + Brc1cccc([B]OCOc2ccnnn2)n1 | 590.1
B-O: COC(N)O[B]c1cccc(Br)n1 + [O]COc1ccnnn1 | 576.6
C-O: COC(N)OB([O])c1cccc(Br)n1 + [CH2]Oc1ccnnn1 | 414.4
C-O: [CH2]OB(OC(N)OC)c1cccc(Br)n1 + [O]c1ccnnn1 | 332.6
C-O: COC(N)OB(OC[O])c1cccc(Br)n1 + [c]1ccnnn1 | 439.5
C-B: COC(N)O[B]OCOc1ccnnn1 + Brc1ccc[c]n1 | 493.7
C-Br: COC(N)OB(OCOc1ccnnn1)c1ccc[c]n1 + [Br] | 326.0
C-H: [CH2]OC(N)OB(OCOc1ccnnn1)c1cccc(Br)n1 + [H] | 407.2
C-H: CO[C](N)OB(OCOc1ccnnn1)c1cccc(Br)n1 + [H] | 409.4
N-H: COC([NH])OB(OCOc1ccnnn1)c1cccc(Br)n1 + [H] | 444.9
C-H: COC(N)OB(OCOc1[c]cnnn1)c1cccc(Br)n1 + [H] | 473.1
C-H: COC(N)OB(OCOc1c[c]nnn1)c1cccc(Br)n1 + [H] | 456.3
C-H: COC(N)OB(OCOc1ccnnn1)c1[c]ccc(Br)n1 + [H] | 479.6
C-H: COC(N)OB(OCOc1ccnnn1)c1c[c]cc(Br)n1 + [H] | 467.7
C-H: COC(N)OB(OCOc1ccnnn1)c1cc[c]c(Br)n1 + [H] | 476.7

C=C(C)CC(=O)N=CS(C)(=O)=O:

C-C: C=[C]CC(=O)N=CS(C)(=O)=O + [CH3] | 423.6
C-C: C=[C]C + [CH2]C(=O)N=CS(C)(=O)=O | 393.7
C-C: [CH2]C(=C)C + CS(=O)(=O)C=N[C]=O | 227.8
C-N: C=C(C)C[C]=O + CS(=O)(=O)C=[N] | 314.0
C-S: [CH]=NC(=O)CC(=C)C + C[S](=O)=O | 276.3
C-S: C=C(C)CC(=O)N=C[S](=O)=O + [CH3] | 298.3
C-H: [CH]=C(C)CC(=O)N=CS(C)(=O)=O + [H] | 469.4
C-H: [CH2]C(=C)CC(=O)N=CS(C)(=O)=O + [H] | 373.0
C-H: C=C(C)[CH]C(=O)N=CS(C)(=O)=O + [H] | 347.2
C-H: C=C(C)CC(=O)N=[C]S(C)(=O)=O + [H] | 409.3
C-H: [CH2]S(=O)(=O)C=NC(=O)CC(=C)C + [H] | 435.4

O=C(O)C=CC(F)F:

C-O: O=[C]C=CC(F)F + [OH] | 457.9
C-C: O=[C]O + [CH]=CC(F)F | 432.9
C-C: [CH]=CC(=O)O + F[CH]F | 436.7
C-F: O=C(O)C=C[CH]F + [F] | 420.7
O-H: [O]C(=O)C=CC(F)F + [H] | 463.1
C-H: O=C(O)[C]=CC(F)F + [H] | 473.6
C-H: O=C(O)C=[C]C(F)F + [H] | 472.3
C-H: O=C(O)C=C[C](F)F + [H] | 357.7

NC(=O)C1CC(=O)N(CO)C1:

C-N: [NH2] + O=[C]C1CC(=O)N(CO)C1 | 416.7
C-C: N[C]=O + O=C1C[CH]CN1CO | 354.6
C-N: NC(=O)C1C[N]C(=O)C1 + [CH2]O | 399.5
C-O: [CH2]N1CC(C(N)=O)CC1=O + [OH] | 381.5
N-H: [NH]C(=O)C1CC(=O)N(CO)C1 + [H] | 471.3
C-H: NC(=O)[C]1CC(=O)N(CO)C1 + [H] | 382.4
C-H: NC(=O)C1[CH]C(=O)N(CO)C1 + [H] | 400.3
C-H: NC(=O)C1CC(=O)N([CH]O)C1 + [H] | 382.3
O-H: NC(=O)C1CC(=O)N(C[O])C1 + [H] | 448.3
C-H: NC(=O)C1[CH]N(CO)C(=O)C1 + [H] | 391.4